## Calculated conformers (isolated molecules, atoms numbered as in the SMILES, hydrogens last, ±0.4 kJ/mol)

### O=[N+]([O-])c1ccc2cccc(F)c2c1/C=C\[C@]12CCC[C@H]1SCO2

conformer: shape | energy above the lowest (kJ/mol)
1: O1-N2-C4-C5 -142°; C13-C14-C15-C16 -101°; C15-C16-C17-C18 -99° | 0.0
2: O1-N2-C4-C5 -140°; C13-C14-C15-C16 -105°; C15-C16-C17-C18 -104° | 0.1
3: O1-N2-C4-C5 -47°; C13-C14-C15-C16 98°; C15-C16-C17-C18 113° | 3.9
4: O1-N2-C4-C5 -145°; C13-C14-C15-C16 -83°; C15-C16-C17-C18 -141° | 6.2
5: O1-N2-C4-C5 -143°; C13-C14-C15-C16 -106°; C15-C16-C17-C18 -91° | 6.8

### CSc1cccc(C(=O)NCc2ccccc2)c1

1: C1-S2-C3-C4 -178°; C6-C7-C8-O9 160°; C7-C8-N10-C11 -174°; C8-N10-C11-C12 94°; N10-C11-C12-C13 -70° | 0.0
2: C1-S2-C3-C4 180°; C6-C7-C8-O9 -158°; C7-C8-N10-C11 175°; C8-N10-C11-C12 -91°; N10-C11-C12-C13 -102° | 0.0
3: C1-S2-C3-C4 -175°; C6-C7-C8-O9 154°; C7-C8-N10-C11 -174°; C8-N10-C11-C12 87°; N10-C11-C12-C13 -78° | 0.2
4: C1-S2-C3-C4 178°; C6-C7-C8-O9 -159°; C7-C8-N10-C11 176°; C8-N10-C11-C12 177°; N10-C11-C12-C13 -78° | 2.3
5: C1-S2-C3-C4 -2°; C6-C7-C8-O9 23°; C7-C8-N10-C11 177°; C8-N10-C11-C12 -95°; N10-C11-C12-C13 59° | 2.7

### C=C(C)/C=C/C=C/C=C/c1ccc(N)cc1

1: C1-C2-C4-C5 180°; C4-C5-C6-C7 180°; C6-C7-C8-C9 179°; C8-C9-C10-C11 -1°; C12-C13-N14-H30 157° | 0.0
2: C1-C2-C4-C5 31°; C4-C5-C6-C7 -179°; C6-C7-C8-C9 -180°; C8-C9-C10-C11 -3°; C12-C13-N14-H30 157° | 13.2
3: C1-C2-C4-C5 -179°; C4-C5-C6-C7 -14°; C6-C7-C8-C9 -179°; C8-C9-C10-C11 5°; C12-C13-N14-H30 -157° | 13.7
4: C1-C2-C4-C5 -180°; C4-C5-C6-C7 180°; C6-C7-C8-C9 -24°; C8-C9-C10-C11 -12°; C12-C13-N14-H30 -27° | 14.0

### C=C(C)/C=C/C=C/C=C\c1ccc(N)cc1

1: C1-C2-C4-C5 179°; C4-C5-C6-C7 180°; C6-C7-C8-C9 -175°; C8-C9-C10-C11 -144°; C12-C13-N14-H30 26° | 0.0
2: C1-C2-C4-C5 -30°; C4-C5-C6-C7 -179°; C6-C7-C8-C9 -174°; C8-C9-C10-C11 -145°; C12-C13-N14-H30 27° | 13.2
3: C1-C2-C4-C5 30°; C4-C5-C6-C7 -180°; C6-C7-C8-C9 -176°; C8-C9-C10-C11 -144°; C12-C13-N14-H30 156° | 13.2
4: C1-C2-C4-C5 -179°; C4-C5-C6-C7 -178°; C6-C7-C8-C9 -33°; C8-C9-C10-C11 -40°; C12-C13-N14-H30 -156° | 16.8
5: C1-C2-C4-C5 -179°; C4-C5-C6-C7 -178°; C6-C7-C8-C9 -34°; C8-C9-C10-C11 -39°; C12-C13-N14-H30 27° | 16.9

### N#Cc1ccc(C(=O)O)cc1

1: C5-C6-C7-O8 0°; C6-C7-O9-H14 180° | 0.0
2: C5-C6-C7-O8 22°; C6-C7-O9-H14 8° | 28.1

### C=CC[C@H](/C=C/C(C)(C)C)OC=C

1: C1-C2-C3-C4 120°; C2-C3-C4-C5 -174°; C3-C4-C5-C6 -112°; C5-C6-C7-C8 -121°; C3-C4-O11-C12 -161° | 0.0
2: C1-C2-C3-C4 -1°; C2-C3-C4-C5 -172°; C3-C4-C5-C6 111°; C5-C6-C7-C8 -122°; C3-C4-O11-C12 -160° | 0.1
3: C1-C2-C3-C4 118°; C2-C3-C4-C5 -72°; C3-C4-C5-C6 116°; C5-C6-C7-C8 0°; C3-C4-O11-C12 -81° | 0.3
4: C1-C2-C3-C4 -124°; C2-C3-C4-C5 61°; C3-C4-C5-C6 -115°; C5-C6-C7-C8 -122°; C3-C4-O11-C12 -160° | 2.1
5: C1-C2-C3-C4 -111°; C2-C3-C4-C5 -67°; C3-C4-C5-C6 -117°; C5-C6-C7-C8 -120°; C3-C4-O11-C12 -80° | 2.1